# Vibrations, computed (gas phase, harmonic)

## C[Si](C)(CN)N(C(=O)O)[C@]1(OC(F)(F)F)OCC[C@@H]1NC(N)=O, C10H19F3N4O5Si

Harmonic vibrations (cm^-1): 37, 50, 59, 64, 76, 91, 97, 109, 122, 129, 152, 168, 170, 184, 186, 203, 206, 222, 225, 232, 241, 263, 285, 306, 332, 340, 350, 379, 398, 411, 438, 462, 472, 524, 532, 553, 566, 597, 626, 633, 657, 676, 684, 695, 702, 716, 720, 734, 758, 779, 794, 797, 801, 830, 838, 850, 866, 876, 915, 966, 984, 993, 998, 1012, 1045, 1076, 1079, 1109, 1121, 1170, 1178, 1186, 1196, 1219, 1242, 1252, 1270, 1282, 1290, 1303, 1305, 1308, 1323, 1343, 1359, 1372, 1404, 1414, 1438, 1458, 1462, 1468, 1476, 1478, 1495, 1535, 1566, 1655, 1679, 1764, 1770, 3014, 3029, 3030, 3061, 3095, 3109, 3111, 3112, 3126, 3145, 3156, 3160, 3179, 3360, 3485, 3561, 3624, 3641, 3793
Zero-point energy: 8.865 eV
Entropy at 298.15 K (vibrations below 60 cm^-1 counted as 60): 681.6 J/(mol K)
Rotational constants (GHz): 0.347, 0.225, 0.190

## COc1nnccc1C=O, C6H6N2O2

Harmonic vibrations (cm^-1): 89, 117, 141, 177, 204, 264, 283, 399, 426, 492, 579, 626, 670, 783, 814, 875, 886, 990, 1026, 1048, 1067, 1123, 1184, 1193, 1208, 1255, 1307, 1402, 1418, 1457, 1494, 1504, 1509, 1604, 1634, 1750, 3022, 3067, 3151, 3180, 3202, 3215
Zero-point energy: 3.213 eV
Entropy at 298.15 K (vibrations below 60 cm^-1 counted as 60): 387.5 J/(mol K)
Rotational constants (GHz): 1.816, 1.340, 0.775

## CO/C(CCF)=N\CSC, C6H12FNOS

Harmonic vibrations (cm^-1): 27, 43, 63, 82, 107, 133, 149, 165, 200, 207, 271, 351, 376, 419, 512, 596, 655, 722, 767, 816, 819, 913, 978, 1020, 1046, 1074, 1091, 1111, 1128, 1178, 1186, 1234, 1250, 1272, 1302, 1318, 1356, 1364, 1437, 1473, 1479, 1485, 1492, 1494, 1514, 1515, 1523, 1724, 3044, 3046, 3052, 3057, 3090, 3095, 3115, 3124, 3135, 3150, 3156, 3164
Zero-point energy: 4.939 eV
Entropy at 298.15 K (vibrations below 60 cm^-1 counted as 60): 473.1 J/(mol K)
Rotational constants (GHz): 1.424, 0.619, 0.470

## O=S(=O)(c1cnco1)[C@H]1CCCNC1, C8H12N2O3S

Harmonic vibrations (cm^-1): 40, 51, 57, 111, 157, 178, 239, 244, 265, 324, 348, 352, 406, 447, 477, 519, 564, 630, 652, 675, 759, 800, 855, 867, 868, 895, 899, 927, 929, 965, 980, 1010, 1052, 1101, 1107, 1139, 1142, 1164, 1175, 1179, 1218, 1233, 1251, 1269, 1310, 1323, 1340, 1351, 1369, 1379, 1390, 1395, 1402, 1485, 1492, 1496, 1502, 1510, 1520, 1590, 3024, 3032, 3039, 3042, 3052, 3083, 3093, 3099, 3125, 3287, 3291, 3515
Zero-point energy: 5.707 eV
Entropy at 298.15 K (vibrations below 60 cm^-1 counted as 60): 466.9 J/(mol K)
Rotational constants (GHz): 1.182, 0.420, 0.368

## NC(F)(F)c1c[nH]nn1, C3H4F2N4

Harmonic vibrations (cm^-1): 50, 148, 187, 282, 369, 396, 422, 541, 581, 605, 699, 709, 745, 782, 831, 962, 990, 1047, 1056, 1069, 1131, 1253, 1271, 1286, 1370, 1420, 1506, 1631, 1654, 3302, 3536, 3636, 3667
Zero-point energy: 2.426 eV
Entropy at 298.15 K (vibrations below 60 cm^-1 counted as 60): 361.9 J/(mol K)
Rotational constants (GHz): 3.531, 1.231, 1.091

## COCCC(=O)OCP(C)C, C7H15O3P

Harmonic vibrations (cm^-1): 21, 49, 70, 78, 96, 115, 178, 202, 214, 219, 236, 246, 270, 310, 337, 357, 465, 515, 619, 668, 701, 726, 738, 775, 839, 865, 876, 924, 966, 970, 988, 1038, 1043, 1100, 1172, 1184, 1197, 1232, 1267, 1284, 1302, 1319, 1331, 1346, 1399, 1423, 1454, 1462, 1470, 1475, 1479, 1481, 1489, 1500, 1511, 1527, 1788, 2997, 3003, 3031, 3034, 3044, 3059, 3072, 3073, 3118, 3125, 3126, 3133, 3138, 3139, 3142
Zero-point energy: 5.960 eV
Entropy at 298.15 K (vibrations below 60 cm^-1 counted as 60): 495.7 J/(mol K)
Rotational constants (GHz): 1.353, 0.591, 0.499